Computed conformers (isolated molecules, atoms numbered as in the SMILES, hydrogens last, ±0.4 kJ/mol):

C(=N\c1ccoc1)/[C@H]1COCO1:

conformer	shape	relative energy (kJ/mol)
1	C1-N2-C3-C4 3°; N2-C1-C8-C9 28°	0.0
2	C1-N2-C3-C4 139°; N2-C1-C8-C9 105°	4.5
3	C1-N2-C3-C4 -141°; N2-C1-C8-C9 26°	5.9
4	C1-N2-C3-C4 141°; N2-C1-C8-C9 77°	5.9
5	C1-N2-C3-C4 -141°; N2-C1-C8-C9 23°	5.9

CSc1ccc2ccc(C#N)nc2c1:

conformer	shape	relative energy (kJ/mol)
1	C1-S2-C3-C4 179°	0.0
2	C1-S2-C3-C4 2°	7.5

Nc1ncc(OC(=O)[C@H]2CCCSCC2)cc1NO:

conformer	shape	relative energy (kJ/mol)
1	H20-N1-C2-N3 12°; C4-C5-O6-C7 107°; C5-O6-C7-O8 -2°; O6-C7-C9-C10 153°; C16-C17-N18-O19 12°	0.0
2	H20-N1-C2-N3 12°; C4-C5-O6-C7 122°; C5-O6-C7-O8 -1°; O6-C7-C9-C10 -60°; C16-C17-N18-O19 13°	1.1
3	H20-N1-C2-N3 12°; C4-C5-O6-C7 -121°; C5-O6-C7-O8 0°; O6-C7-C9-C10 -124°; C16-C17-N18-O19 14°	5.7
4	H20-N1-C2-N3 -12°; C4-C5-O6-C7 -113°; C5-O6-C7-O8 1°; O6-C7-C9-C10 -145°; C16-C17-N18-O19 -12°	6.9
5	H20-N1-C2-N3 139°; C4-C5-O6-C7 62°; C5-O6-C7-O8 -2°; O6-C7-C9-C10 137°; C16-C17-N18-O19 14°	11.8

CN(C)c1cc(Cc2ccccc2)nc(C#N)n1:

conformer	shape	relative energy (kJ/mol)
1	C1-N2-C4-C5 172°; C5-C6-C7-C8 1°; C6-C7-C8-C9 -87°	0.0
2	C1-N2-C4-C5 -4°; C5-C6-C7-C8 5°; C6-C7-C8-C9 87°	0.1
3	C1-N2-C4-C5 -4°; C5-C6-C7-C8 96°; C6-C7-C8-C9 -107°	3.3
4	C1-N2-C4-C5 -9°; C5-C6-C7-C8 -63°; C6-C7-C8-C9 112°	4.8

COc1ccnc(B(O)OC(F)F)n1:

conformer	shape	relative energy (kJ/mol)
1	C1-O2-C3-C4 -179°; N6-C7-B8-O9 -2°; C7-B8-O9-H20 1°; C7-B8-O10-C11 -2°; B8-O10-C11-F12 164°; hydrogen bond O9-H···N6 2.17 Å	0.0
2	C1-O2-C3-C4 0°; N6-C7-B8-O9 -6°; C7-B8-O9-H20 2°; C7-B8-O10-C11 -8°; B8-O10-C11-F12 169°; hydrogen bond O9-H···N6 2.18 Å	16.7
3	C1-O2-C3-C4 179°; N6-C7-B8-O9 -31°; C7-B8-O9-H20 -180°; C7-B8-O10-C11 -5°; B8-O10-C11-F12 104°	16.7
4	C1-O2-C3-C4 0°; N6-C7-B8-O9 174°; C7-B8-O9-H20 1°; C7-B8-O10-C11 -7°; B8-O10-C11-F12 -77°; hydrogen bond O9-H···N14 2.17 Å	16.8
5	C1-O2-C3-C4 -180°; N6-C7-B8-O9 -170°; C7-B8-O9-H20 -179°; C7-B8-O10-C11 -178°; B8-O10-C11-F12 -57°	21.4

C=CCN(OC(F)(F)F)C(=O)O:

conformer	shape	relative energy (kJ/mol)
1	C1-C2-C3-N4 117°; C2-C3-N4-O5 -62°; C3-N4-O5-C6 -109°; N4-O5-C6-F7 -60°; C3-N4-C10-O11 27°	0.0
2	C1-C2-C3-N4 -113°; C2-C3-N4-O5 -61°; C3-N4-O5-C6 -111°; N4-O5-C6-F7 -60°; C3-N4-C10-O11 31°	0.8
3	C1-C2-C3-N4 -1°; C2-C3-N4-O5 -64°; C3-N4-O5-C6 -109°; N4-O5-C6-F7 61°; C3-N4-C10-O11 29°	2.3
4	C1-C2-C3-N4 -125°; C2-C3-N4-O5 74°; C3-N4-O5-C6 -119°; N4-O5-C6-F7 -180°; C3-N4-C10-O11 34°	4.0
5	C1-C2-C3-N4 118°; C2-C3-N4-O5 -64°; C3-N4-O5-C6 -112°; N4-O5-C6-F7 -180°; C3-N4-C10-O11 -150°	4.4